## Heart of single atoms of H, Na and O, Na6H6O7, computed

Start (Å):
O (0.01, 1.67, 0.08); Na (2.00, 3.68, 0.06); O (3.53, 3.57, 0.09); H (4.84, 2.73, -0.04); Na (5.12, 1.20, 0.05); O (4.64, -0.20, 0.00); H (3.66, -1.42, 0.03); Na (2.47, -2.60, 0.04); O (1.30, -3.61, 0.06); H (0.17, -4.74, 0.10); Na (-1.40, -3.56, -0.09); O (-2.50, -2.48, 0.03); H (-3.75, -1.51, -0.02); Na (-4.67, -0.31, 0.01); O (-5.23, 1.31, -0.01); H (-4.82, 2.69, -0.07); Na (-3.56, 3.67, -0.05); O (-1.99, 3.75, 0.06); H (-0.69, 3.04, -0.03)

Relaxed: Na6H6O7
Energy released: 36.4 eV, ±2%


## House of single atoms of H and N, H8N8

Start (Å):
N (-1.87, 0.10, -0.03); H (-1.07, -0.10, 0.01); N (-0.09, -0.11, -0.02); H (0.72, 0.04, 0.00); N (1.57, -0.03, -0.01); H (1.89, 0.55, -0.05); N (1.90, 1.61, -0.08); H (1.86, 2.31, -0.08); N (1.30, 2.99, 0.13); H (0.64, 3.55, -0.10); N (0.06, 4.15, -0.04); H (-0.50, 3.79, 0.00); N (-1.13, 3.18, 0.01); H (-1.74, 2.60, 0.06); N (-1.84, 1.66, 0.02); H (-1.79, 0.87, -0.05)

Relaxed: 2 H3N, H2N2 and 2 N2
Energy released: 93.0 eV, ±2%

Heated to 2200 K, 1.5 ps at each temperature: 2 H3N (ammonia), 3 N2 and 2 H


## House of single atoms of O and P, P6O10

Start (Å):
P (-3.39, -0.05, -0.01); O (-1.93, 0.08, -0.01); P (-0.20, 0.11, 0.03); P (1.39, -0.00, 0.08); P (3.02, -0.13, 0.08); O (3.39, 1.16, 0.07); O (3.46, 2.78, -0.03); O (3.37, 4.38, 0.02); O (2.40, 5.51, 0.03); P (1.23, 6.83, 0.04); O (0.15, 7.86, 0.03); O (-1.02, 7.11, -0.07); O (-2.13, 5.98, -0.06); O (-3.33, 4.75, -0.10); O (-3.42, 3.13, -0.05); P (-3.36, 1.60, 0.01)

Relaxed: P5O3, PO3 and 2 O2 (oxygen)
Energy released: 3274 kJ/mol, ±2%

Relaxed positions (Å):
P (-2.17, -0.07, -0.53); O (-0.95, 0.89, -1.04); P (-1.10, 2.35, -1.88); P (0.71, 3.21, -1.82); P (1.59, 1.58, -0.46); O (2.50, 0.80, -1.31); O (4.47, 3.79, -0.23); O (4.79, 4.19, 0.87); O (1.50, 4.25, 1.14); P (1.00, 5.62, 1.22); O (1.35, 6.79, 0.18); O (-0.16, 6.24, 0.30); O (-2.13, 4.57, 1.92); O (-3.12, 4.97, 1.34); O (-4.91, 0.53, 0.34); P (-3.74, 1.39, 0.01)

Heated to 2200 K, 1.5 ps at each temperature: 2 P2O3, P2 and 2 O2


## Ladder of single atoms of O, O17

Start (Å):
O (-0.03, 0.02, 0.03); O (0.01, 1.28, 0.02); O (0.10, 2.65, -0.02); O (-0.02, 3.83, -0.08); O (-0.10, 5.22, -0.02); O (-0.06, 6.48, -0.13); O (-0.08, 7.87, 0.09); O (2.74, -0.03, -0.00); O (2.70, 1.35, 0.09); O (2.68, 2.58, 0.07); O (2.75, 3.79, -0.05); O (2.67, 5.30, -0.11); O (2.71, 6.60, -0.04); O (2.83, 7.81, -0.08); O (1.32, 1.56, -0.01); O (1.37, 4.09, -0.08); O (1.36, 6.53, -0.07)

Relaxed: 4 O3, 2 O2 and O
Energy released: 4815 kJ/mol, ±2%

Relaxed positions (Å):
O -0.59 -1.57 0.21
O -0.58 -0.32 -0.03
O -1.19 2.69 0.46
O -0.56 3.60 -0.02
O 0.85 6.39 -0.02
O -0.18 7.03 -0.39
O -0.50 8.05 0.30
O 2.41 -1.01 0.65
O 3.27 -0.78 -0.17
O 2.16 2.12 -0.34
O 2.63 3.30 -0.27
O 3.79 6.22 -0.49
O 2.67 9.08 0.32
O 3.91 9.26 0.52
O 0.04 0.06 -1.07
O 2.49 3.91 0.84
O 2.32 8.88 -0.89


## Pair of linked rings of single atoms of Ca and F, Ca12F12

Start (Å):
Ca 4.84 0.03 0.04
Ca 4.07 2.42 -0.11
Ca 2.39 4.00 -0.01
Ca 0.07 4.61 -0.03
Ca -2.41 4.20 0.03
F -4.07 2.42 0.01
F -4.50 -0.02 0.02
F -4.07 -2.34 0.03
F -2.41 -4.17 0.02
Ca 0.14 -4.67 -0.01
F 2.26 -4.05 -0.05
Ca 4.03 -2.35 0.05
Ca 9.74 -0.00 -0.02
Ca 8.91 0.06 2.33
F 7.18 0.03 4.01
F 4.87 -0.03 4.77
F 2.40 0.09 4.25
F 0.94 0.01 2.17
F 0.31 -0.01 -0.10
F 0.82 0.07 -2.27
Ca 2.37 -0.10 -4.27
Ca 4.85 -0.06 -4.64
F 7.29 -0.05 -3.96
Ca 8.90 0.03 -2.42

Relaxed: Ca10F11 and Ca2F
Energy released: 65.0 eV, ±2%

Heated to 2200 K, 1.5 ps at each temperature: Ca12F12


## Tree of single atoms of C and H, C8H4

Start (Å):
C 0.01 0.02 0.05
C -0.03 1.01 -0.06
C 0.10 1.93 0.04
C 0.15 2.86 0.01
C -0.02 3.80 -0.12
C -0.06 4.92 -0.11
H -1.96 2.12 -0.06
H -1.16 1.70 -0.08
H 1.04 1.80 0.06
H 2.08 1.98 0.02
C -1.35 3.83 -0.06
C 1.27 3.84 -0.03

Relaxed: C8 and 2 H2 (hydrogen)
Energy released: 1258 kcal/mol, ±2%

Relaxed positions (Å):
C 1.31 -1.25 0.09
C 0.86 -0.04 0.05
C 0.43 1.18 0.02
C 0.02 2.38 -0.01
C -0.84 4.79 -0.08
C -1.70 7.23 -0.16
H -3.48 2.27 -0.20
H -3.20 1.58 -0.18
H 4.01 0.70 0.19
H 4.31 1.38 0.12
C -1.27 6.01 -0.12
C -0.41 3.59 -0.05